**Conformers, computed (isolated molecules, atoms numbered as in the SMILES, hydrogens last, from a machine-learned potential, ±0.004 eV)**

O=C(O)C(F)(F)[C@@H]1CO[C@@H]1N(CSC/C=N\[C@@H]1CCCS1)B(O)O

conformer,shape,ΔE (eV)
1,O1-C2-O3-H25 -176°; O1-C2-C4-F5 165°; C2-C4-C7-C8 152°; O9-C10-N11-C12 134°; C10-N11-C12-S13 -68°,0.000
2,O1-C2-O3-H25 -3°; O1-C2-C4-F5 -5°; C2-C4-C7-C8 158°; O9-C10-N11-C12 147°; C10-N11-C12-S13 -72°; hydrogen bond O24-H···O9 1.89 Å,0.149

O=C(O)C(F)(F)[C@@H]1CO[C@@H]1N(CSC/C=N\[C@H]1CCCS1)B(O)O

conformer,shape,ΔE (eV)
1,O1-C2-O3-H25 1°; O1-C2-C4-F5 -149°; C2-C4-C7-C8 -73°; O9-C10-N11-C12 162°; C10-N11-C12-S13 -69°; hydrogen bond O24-H···O9 1.88 Å,0.000
2,O1-C2-O3-H25 1°; O1-C2-C4-F5 -3°; C2-C4-C7-C8 150°; O9-C10-N11-C12 -34°; C10-N11-C12-S13 92°,0.139

O=C(O)C(F)(F)[C@@H]1CO[C@H]1N(CSC/C=N/[C@@H]1CCCS1)B(O)O

conformer,shape,ΔE (eV)
1,O1-C2-O3-H25 173°; O1-C2-C4-F5 147°; C2-C4-C7-C8 54°; O9-C10-N11-C12 36°; C10-N11-C12-S13 80°; hydrogen bond O3-H···O23 1.90 Å,0.000
2,O1-C2-O3-H25 1°; O1-C2-C4-F5 109°; C2-C4-C7-C8 164°; O9-C10-N11-C12 166°; C10-N11-C12-S13 61°; hydrogen bond O24-H···O9 1.85 Å,0.179
3,O1-C2-O3-H25 1°; O1-C2-C4-F5 -41°; C2-C4-C7-C8 60°; O9-C10-N11-C12 37°; C10-N11-C12-S13 75°; hydrogen bond O24-H···O1 2.09 Å,0.202
4,O1-C2-O3-H25 179°; O1-C2-C4-F5 76°; C2-C4-C7-C8 168°; O9-C10-N11-C12 -116°; C10-N11-C12-S13 60°,0.317

O=C(O)C(F)(F)c1c(S)nnn1/C=N/O

conformer,shape,ΔE (eV)
1,O1-C2-O3-H16 0°; O1-C2-C4-F5 26°; C2-C4-C7-C8 121°; C7-C8-S9-H17 -178°; N11-N12-C13-N14 -171°,0.000
2,O1-C2-O3-H16 176°; O1-C2-C4-F5 84°; C2-C4-C7-C8 124°; C7-C8-S9-H17 -180°; N11-N12-C13-N14 -179°,0.048
3,O1-C2-O3-H16 0°; O1-C2-C4-F5 -28°; C2-C4-C7-C8 -121°; C7-C8-S9-H17 -7°; N11-N12-C13-N14 172°,0.063
4,O1-C2-O3-H16 174°; O1-C2-C4-F5 137°; C2-C4-C7-C8 89°; C7-C8-S9-H17 -13°; N11-N12-C13-N14 -152°; hydrogen bond O3-H···N14 1.83 Å,0.067
5,O1-C2-O3-H16 -1°; O1-C2-C4-F5 91°; C2-C4-C7-C8 120°; C7-C8-S9-H17 5°; N11-N12-C13-N14 -177°,0.072